Geometry and vibrations (calculated, gas phase, Å, at the energy minimum):

C/C=N\CC1CCC1, C7H13N

Frequencies (harmonic, cm-1): 8, 47, 107, 123, 213, 257, 300, 432, 539, 572, 677, 770, 772, 809, 896, 908, 914, 939, 947, 976, 997, 1074, 1100, 1118, 1137, 1164, 1200, 1251, 1257, 1262, 1270, 1277, 1322, 1372, 1387, 1404, 1423, 1466, 1480, 1488, 1490, 1492, 1517, 1720, 2993, 3039, 3041, 3049, 3060, 3063, 3068, 3090, 3102, 3112, 3123, 3134, 3157
Zero-point energy: 118.5 kcal/mol
Entropy at 298.15 K (vibrations below 60 cm^-1 counted as 60): 390.8 J/(mol K)
Rotational constants (GHz): 5.778, 0.958, 0.953

21
C/C=N\CC1CCC1 C7H13N
C 0.6707 2.9351 -1.4909
C -0.4355 1.9259 -1.3958
N -0.4665 0.8387 -0.7401
C 0.6964 0.4532 0.0535
C 0.4527 -0.8681 0.7518
C -0.0094 -2.0834 -0.0821
C -0.9084 -2.4943 1.1051
C -0.8171 -1.0387 1.6141
H 0.9723 3.0476 -2.5331
H 1.5425 2.6691 -0.9015
H 0.3060 3.9085 -1.1608
H -1.3317 2.1623 -1.9681
H 0.9142 1.2233 0.8009
H 1.5793 0.3658 -0.5886
H 1.3378 -1.1315 1.3352
H -0.6076 -1.7485 -0.9279
H 0.7486 -2.7869 -0.4213
H -1.8953 -2.8921 0.8802
H -0.3911 -3.1812 1.7737
H -1.6258 -0.4325 1.2092
H -0.7321 -0.8722 2.6864

CC/C=C/[C@H]1C[C@H]1c1ccc(F)cc1, C13H15F

Frequencies (harmonic, cm-1): 28, 36, 52, 102, 120, 164, 206, 209, 288, 309, 331, 363, 407, 410, 424, 489, 518, 555, 589, 645, 691, 736, 758, 829, 832, 841, 845, 856, 877, 900, 931, 959, 978, 995, 1004, 1034, 1041, 1066, 1075, 1108, 1109, 1114, 1130, 1174, 1189, 1202, 1250, 1263, 1289, 1296, 1311, 1321, 1336, 1381, 1396, 1412, 1427, 1437, 1487, 1495, 1507, 1516, 1555, 1639, 1658, 1722, 3018, 3039, 3045, 3112, 3120, 3129, 3140, 3146, 3158, 3167, 3185, 3188, 3214, 3215, 3233
Zero-point energy: 153.4 kcal/mol
Entropy at 298.15 K (vibrations below 60 cm^-1 counted as 60): 479.4 J/(mol K)
Rotational constants (GHz): 0.917, 0.423, 0.326

29
CC/C=C/[C@H]1C[C@H]1c1ccc(F)cc1 C13H15F
C -2.1632 1.7096 -1.7694
C -1.0417 1.6630 -2.7944
C 0.3004 1.2770 -2.2475
C 0.5718 0.9987 -0.9704
C 1.9067 0.6097 -0.4837
C 2.3357 1.0055 0.9089
C 2.0371 -0.4325 0.6138
C 0.8225 -1.0916 1.1717
C 0.4099 -0.8655 2.4830
C -0.7213 -1.4902 3.0010
C -1.4333 -2.3444 2.1819
F -2.5319 -2.9478 2.6690
C -1.0574 -2.5972 0.8743
C 0.0751 -1.9647 0.3778
H -3.1025 1.9900 -2.2426
H -1.9519 2.4378 -0.9867
H -2.3025 0.7385 -1.2940
H -1.3043 0.9610 -3.5910
H -0.9523 2.6364 -3.2851
H 1.1102 1.2206 -2.9696
H -0.2175 1.0429 -0.2282
H 2.6821 0.5918 -1.2380
H 1.6088 1.5497 1.4957
H 3.3622 1.3002 1.0637
H 2.8985 -1.0811 0.5145
H 0.9787 -0.1917 3.1090
H -1.0495 -1.3220 4.0159
H -1.6477 -3.2675 0.2672
H 0.3771 -2.1362 -0.6468

CC/C=C\[C@H]1C[C@H]1c1ccc(F)cc1, C13H15F

Frequencies (harmonic, cm-1): 17, 26, 36, 64, 136, 158, 194, 224, 258, 301, 346, 369, 401, 423, 476, 488, 526, 570, 616, 648, 690, 739, 771, 799, 827, 831, 832, 850, 857, 902, 922, 958, 978, 997, 1003, 1034, 1040, 1057, 1073, 1097, 1108, 1116, 1128, 1175, 1192, 1200, 1249, 1263, 1283, 1304, 1314, 1321, 1334, 1361, 1405, 1412, 1438, 1466, 1494, 1496, 1505, 1514, 1555, 1640, 1660, 1713, 3034, 3037, 3088, 3115, 3118, 3134, 3140, 3149, 3156, 3185, 3189, 3190, 3215, 3216, 3233
Zero-point energy: 153.5 kcal/mol
Entropy at 298.15 K (vibrations below 60 cm^-1 counted as 60): 482.4 J/(mol K)
Rotational constants (GHz): 1.137, 0.353, 0.295

29
CC/C=C\[C@H]1C[C@H]1c1ccc(F)cc1 C13H15F
C -0.1412 -3.9439 0.3695
C -0.1107 -3.2284 -0.9801
C -0.9385 -1.9810 -0.9577
C -0.5103 -0.7211 -1.0919
C 0.8769 -0.2813 -1.3210
C 1.1117 1.0047 -2.0779
C 1.3881 0.9630 -0.6085
C 0.5237 1.6817 0.3682
C -0.0542 2.9136 0.0712
C -0.8499 3.5791 0.9998
C -1.0543 2.9907 2.2322
F -1.8234 3.6227 3.1359
C -0.4974 1.7691 2.5680
C 0.2898 1.1209 1.6260
H 0.2985 -3.3178 1.1449
H 0.4107 -4.8822 0.3325
H -1.1661 -4.1671 0.6658
H 0.9196 -3.0057 -1.2545
H -0.5005 -3.9009 -1.7481
H -1.9998 -2.1290 -0.7855
H -1.2446 0.0740 -1.0187
H 1.6125 -1.0578 -1.4672
H 0.2252 1.5311 -2.4028
H 1.9477 1.0537 -2.7586
H 2.4329 0.9132 -0.3294
H 0.1208 3.3632 -0.8965
H -1.3029 4.5339 0.7788
H -0.6867 1.3431 3.5420
H 0.7222 0.1583 1.8639

CSc1c[nH]c2cc(OC(C)=O)ccc12, C11H11NO2S

Frequencies (harmonic, cm-1): 21, 46, 57, 70, 88, 103, 140, 170, 193, 224, 301, 318, 355, 365, 423, 434, 458, 487, 532, 593, 616, 622, 625, 692, 724, 762, 774, 817, 824, 832, 855, 924, 961, 969, 974, 991, 1029, 1032, 1070, 1105, 1137, 1167, 1235, 1254, 1260, 1317, 1331, 1352, 1370, 1409, 1421, 1472, 1480, 1487, 1488, 1491, 1534, 1555, 1630, 1673, 1818, 3047, 3067, 3142, 3143, 3145, 3183, 3190, 3211, 3217, 3264, 3690
Zero-point energy: 125.5 kcal/mol
Entropy at 298.15 K (vibrations below 60 cm^-1 counted as 60): 511.4 J/(mol K)
Rotational constants (GHz): 1.477, 0.253, 0.233

26
CSc1c[nH]c2cc(OC(C)=O)ccc12 C11H11NO2S
C 0.5734 3.4199 2.8775
S -1.0205 3.5572 2.0326
C -1.2747 1.8890 1.5854
C -2.1503 1.0183 2.1782
N -2.1001 -0.1952 1.5351
C -1.1793 -0.1316 0.5159
C -0.7902 -1.1100 -0.3972
C 0.1708 -0.7353 -1.3128
O 0.5912 -1.6114 -2.3132
C 1.0980 -2.8218 -1.9514
C 1.4964 -3.5900 -3.1749
O 1.1994 -3.2002 -0.8185
C 0.7250 0.5508 -1.3516
C 0.3204 1.5118 -0.4442
C -0.6416 1.1708 0.5114
H 0.8743 4.4306 3.1456
H 0.4773 2.8178 3.7768
H 1.3199 2.9863 2.2170
H -2.8111 1.1818 3.0116
H -2.6387 -1.0032 1.7812
H -1.1953 -2.1103 -0.3874
H 2.2080 -3.0104 -3.7585
H 1.9335 -4.5360 -2.8776
H 0.6204 -3.7604 -3.7974
H 1.4627 0.7699 -2.1095
H 0.7310 2.5117 -0.4741

O/C(=C/c1cccs1)CS, C7H8OS2

Frequencies (harmonic, cm-1): 31, 84, 102, 126, 232, 241, 291, 341, 379, 460, 503, 534, 558, 587, 621, 705, 722, 759, 798, 830, 840, 857, 866, 882, 913, 1015, 1060, 1094, 1137, 1196, 1258, 1268, 1286, 1292, 1388, 1418, 1465, 1484, 1569, 1722, 2697, 3060, 3151, 3175, 3209, 3225, 3255, 3704
Zero-point energy: 83.5 kcal/mol
Entropy at 298.15 K (vibrations below 60 cm^-1 counted as 60): 419.8 J/(mol K)
Rotational constants (GHz): 2.064, 0.482, 0.440

18
O/C(=C/c1cccs1)CS C7H8OS2
O -2.0436 -2.2167 0.5563
C -1.1879 -1.2205 0.2026
C -0.2993 -0.7823 1.1073
C 0.7532 0.1918 0.8446
C 1.5983 0.3120 -0.2311
C 2.5068 1.3980 -0.1134
C 2.3509 2.0837 1.0568
S 1.0955 1.4186 2.0107
C -1.3059 -0.7155 -1.2026
S -3.0372 -0.4985 -1.7240
H -2.7979 -2.1807 -0.0475
H -0.3691 -1.1995 2.1038
H 1.5927 -0.3812 -1.0585
H 3.2505 1.6471 -0.8542
H 2.9078 2.9353 1.4082
H -0.9094 -1.4471 -1.9086
H -0.7583 0.2126 -1.3261
H -3.3471 0.4430 -0.8243

O/C(=C\c1cccs1)CS, C7H8OS2

Frequencies (harmonic, cm-1): 45, 60, 104, 145, 218, 278, 281, 314, 338, 486, 516, 539, 578, 607, 628, 704, 716, 760, 805, 824, 834, 852, 870, 910, 921, 1012, 1065, 1094, 1150, 1185, 1208, 1277, 1282, 1353, 1393, 1410, 1463, 1474, 1562, 1732, 2696, 3054, 3141, 3187, 3217, 3253, 3257, 3708
Zero-point energy: 83.6 kcal/mol
Entropy at 298.15 K (vibrations below 60 cm^-1 counted as 60): 421.0 J/(mol K)
Rotational constants (GHz): 3.052, 0.411, 0.375

18
O/C(=C\c1cccs1)CS C7H8OS2
O 0.3721 0.4802 -1.7255
C 0.3146 -0.7310 -1.1122
C 0.1515 -0.8372 0.2162
C -0.0015 0.2580 1.1540
C 0.0294 1.6210 0.9655
C -0.1762 2.3477 2.1664
C -0.3582 1.5387 3.2526
S -0.2813 -0.1126 2.8179
C 0.5063 -1.9232 -1.9928
S -0.5117 -1.8524 -3.5015
H 0.1813 0.3384 -2.6627
H 0.1457 -1.8399 0.6212
H 0.1963 2.0702 0.0013
H -0.1854 3.4253 2.2232
H -0.5294 1.8242 4.2763
H 1.5291 -1.9537 -2.3731
H 0.3137 -2.8420 -1.4479
H -1.6962 -1.8117 -2.8791